Acidities (calculated, isolated molecules, 298.15 K, machine-learned potential, ±2 kJ/mol)

C#CC=CCC(C)C:

ion formed: atom, deprotonation enthalpy (kJ/mol)
[C-]#CC=CCC(C)C: C, 1560.6

COc1cccc(S(=O)(=O)NCC(=O)O)c1:

COc1cccc(S(=O)(=O)NCC(=O)[O-])c1: O, 1343.7
COc1cccc(S(=O)(=O)[N-]CC(=O)O)c1: N, 1376.2
COc1cccc(S(=O)(=O)N[CH-]C(=O)O)c1: C, 1443.0

CSCNc1cccc(C2CC2)c1:

CSC[N-]c1cccc(C2CC2)c1: N, 1490.9

C1CC(C2CC2)=NN1:

C1CC(C2CC2)=N[N-]1: N, 1567.9

C#Cc1nc(CC)co1:

[C-]#Cc1nc(CC)co1: C, 1519.0

NCC(O)CBr:

NCC([O-])CBr: O, 1503.2